# Geometry, computed (isolated molecules, Å, at the energy minimum)

## CC(=O)[C@](C)(n1cncn1)[C@@]1(CO)OCC[C@@H]1O, C11H17N3O4

Rotational constants (GHz): 0.592, 0.447, 0.357

35
CC(=O)[C@](C)(n1cncn1)[C@@]1(CO)OCC[C@@H]1O C11H17N3O4
C 1.8995 2.3727 -0.1356
C 0.8773 1.4474 -0.7314
O 0.1151 1.8240 -1.5927
C 0.8119 -0.0201 -0.2331
C 2.1108 -0.4282 0.4581
N 0.6405 -0.8978 -1.4016
C 0.7041 -0.6621 -2.7284
N 0.6305 -1.7913 -3.4095
C 0.5239 -2.7212 -2.4353
N 0.5368 -2.2364 -1.2070
C -0.4195 -0.0871 0.7453
C -0.4018 -1.2674 1.7286
O -0.7644 -2.5186 1.1800
O -0.2619 1.0862 1.5587
C -1.5557 1.6772 1.7404
C -2.2498 1.4667 0.4103
C -1.8044 0.0576 0.0329
O -2.7778 -0.8306 0.5436
H 1.8831 2.3201 0.9492
H 2.8965 2.0903 -0.4754
H 1.6805 3.3816 -0.4710
H 2.0986 -1.4921 0.6771
H 2.2390 0.1217 1.3869
H 2.9597 -0.2309 -0.1948
H 0.7802 0.3214 -3.1486
H 0.4331 -3.7767 -2.6215
H -1.1437 -1.0359 2.4897
H 0.5695 -1.3108 2.2225
H -0.2121 -2.6700 0.3933
H -1.3958 2.7178 2.0109
H -2.0859 1.1702 2.5498
H -3.3340 1.5020 0.4784
H -1.9046 2.1917 -0.3217
H -1.7010 -0.0616 -1.0459
H -2.3782 -1.7099 0.5978

## CC(=O)[C@H](C)C#C[C@](Cl)(Sc1nnon1)S(=O)(=O)Nc1nnsn1, C9H8ClN7O4S3

Rotational constants (GHz): 0.245, 0.157, 0.112

32
CC(=O)[C@H](C)C#C[C@](Cl)(Sc1nnon1)S(=O)(=O)Nc1nnsn1 C9H8ClN7O4S3
C -4.0530 -1.6604 0.9219
C -2.6901 -1.1356 0.5649
O -1.8960 -0.8098 1.4189
C -2.3597 -1.0630 -0.9299
C -2.4620 -2.4523 -1.5780
C -1.0371 -0.4837 -1.1119
C 0.0790 -0.0318 -1.1583
C 1.4020 0.5121 -0.9576
Cl 1.3854 2.2850 -1.1282
S 2.5113 -0.3143 -2.1351
C 4.0607 0.3227 -1.6527
N 4.4974 1.6236 -1.8482
N 5.6748 1.6863 -1.4361
O 6.0406 0.4064 -0.9746
N 4.9924 -0.4200 -1.1262
S 1.8839 0.1047 0.7899
O 1.8267 -1.3092 0.8829
O 3.0474 0.8564 1.0884
N 0.6228 0.6633 1.6690
C 0.3944 2.0069 1.9389
N -0.8896 2.4725 1.7897
N -0.9585 3.7258 2.0998
S 0.5450 4.2573 2.5377
N 1.3106 2.8464 2.3608
H -4.0253 -2.7506 0.9124
H -4.3114 -1.3280 1.9221
H -4.8065 -1.3402 0.2047
H -3.1079 -0.4066 -1.3838
H -3.4681 -2.8525 -1.4764
H -1.7567 -3.1374 -1.1114
H -2.2239 -2.3822 -2.6360
H -0.2287 0.1083 1.5426

## CC(=O)[C@H](C)C#C[C@@](Cl)(Sc1nnon1)S(=O)(=O)Nc1nnsn1, C9H8ClN7O4S3

Rotational constants (GHz): 0.258, 0.163, 0.123

32
CC(=O)[C@H](C)C#C[C@@](Cl)(Sc1nnon1)S(=O)(=O)Nc1nnsn1 C9H8ClN7O4S3
C -1.0716 2.7471 -2.4087
C -0.6275 1.5338 -1.6469
O -1.3813 0.6182 -1.3990
C 0.8432 1.5039 -1.2196
C 1.6777 0.9556 -2.3921
C 0.9850 0.6568 -0.0454
C 0.9992 -0.1159 0.8793
C 0.7861 -1.1445 1.8593
Cl 1.8850 -2.5192 1.6049
S 1.0806 -0.6627 3.6006
C 0.1409 0.8032 3.7099
N -1.0067 0.9194 4.4826
N -1.4162 2.0912 4.3753
O -0.5321 2.7803 3.5104
N 0.4431 1.9329 3.1366
S -0.9640 -1.7329 1.6687
O -1.7598 -0.6078 2.0184
O -1.0780 -2.9918 2.3024
N -1.1445 -1.9027 0.0485
C -0.5145 -2.8958 -0.6906
N 0.1194 -2.5175 -1.8503
N 0.6360 -3.5443 -2.4444
S 0.3314 -4.8967 -1.5460
N -0.5105 -4.1705 -0.3755
H -2.0367 2.5650 -2.8691
H -1.1554 3.5790 -1.7072
H -0.3357 3.0295 -3.1600
H 1.1606 2.5228 -0.9889
H 2.7312 0.9530 -2.1245
H 1.5463 1.5739 -3.2785
H 1.3676 -0.0637 -2.6150
H -1.1989 -0.9999 -0.4354

## CC(=O)[C@H](C)[C@@H]1COc2nnc(S(N)(=O)=O)nc2C1, C10H14N4O4S

Rotational constants (GHz): 1.025, 0.144, 0.133

33
CC(=O)[C@H](C)[C@@H]1COc2nnc(S(N)(=O)=O)nc2C1 C10H14N4O4S
C -4.0728 0.7736 2.6922
C -3.3565 0.2414 1.4796
O -3.7808 -0.6969 0.8422
C -2.0742 0.9577 1.0732
C -2.4801 2.1382 0.1819
C -1.1031 0.0153 0.3649
C -0.6726 -1.1087 1.2908
O 0.1478 -2.0809 0.6279
C 1.1338 -1.5993 -0.1347
N 2.0172 -2.4941 -0.5346
N 3.0309 -2.0738 -1.3006
C 3.0828 -0.7949 -1.6076
S 4.4778 -0.2372 -2.5843
N 5.2697 -1.5805 -3.0275
O 5.3187 0.4798 -1.6888
O 3.9463 0.3496 -3.7648
N 2.2116 0.1619 -1.2675
C 1.2068 -0.2370 -0.5190
C 0.1505 0.7420 -0.1131
H -3.5137 0.4786 3.5821
H -4.1085 1.8622 2.6826
H -5.0752 0.3615 2.7450
H -1.5998 1.3532 1.9783
H -3.2327 2.7574 0.6679
H -1.6270 2.7740 -0.0430
H -2.8972 1.7691 -0.7548
H -1.6216 -0.4340 -0.4855
H -0.1129 -0.7062 2.1418
H -1.5225 -1.6765 1.6549
H 4.7375 -2.1467 -3.6728
H 5.6078 -2.1139 -2.2389
H 0.5520 1.3663 0.6920
H -0.0400 1.3989 -0.9596

## CC(=O)[C@H](C)Oc1cccc(CNc2cnno2)c1, C13H15N3O3

Rotational constants (GHz): 1.281, 0.120, 0.117

34
CC(=O)[C@H](C)Oc1cccc(CNc2cnno2)c1 C13H15N3O3
C 3.2078 -1.4702 -2.0424
C 3.5455 -1.9243 -0.6505
O 4.6620 -1.8645 -0.1870
C 2.4218 -2.5355 0.1849
C 2.3640 -4.0289 -0.0680
O 1.1476 -2.0125 -0.1618
C 0.8765 -0.7240 0.1915
C 1.7659 0.1226 0.8439
C 1.3608 1.4236 1.1486
C 0.0989 1.8798 0.8094
C -0.7902 1.0237 0.1515
C -2.1628 1.5038 -0.2309
N -2.8519 2.0421 0.9321
C -4.0944 2.5598 0.7581
C -4.7818 2.9382 -0.3653
N -5.9736 3.4499 0.0721
N -6.0818 3.4143 1.3096
O -4.8220 2.8124 1.8313
C -0.4002 -0.2707 -0.1502
H 2.6034 -2.2171 -2.5557
H 4.1246 -1.2748 -2.5890
H 2.6106 -0.5592 -1.9883
H 2.6420 -2.3406 1.2361
H 2.1414 -4.2302 -1.1148
H 1.5829 -4.4741 0.5436
H 3.3201 -4.4812 0.1863
H 2.7590 -0.2000 1.1180
H 2.0530 2.0807 1.6553
H -0.2040 2.8893 1.0493
H -2.7284 0.6881 -0.6913
H -2.0852 2.3070 -0.9670
H -2.7158 1.5429 1.7962
H -4.5230 2.8831 -1.4038
H -1.0726 -0.9539 -0.6516

## CC(=O)[C@H](C)Oc1nc2c([nH]1)[C@H](OC(=O)[C@@H]1CCCCS1)CCN2, C16H23N3O4S

Rotational constants (GHz): 0.286, 0.175, 0.130

47
CC(=O)[C@H](C)Oc1nc2c([nH]1)[C@H](OC(=O)[C@@H]1CCCCS1)CCN2 C16H23N3O4S
C 2.8343 0.0598 -1.3720
C 3.5997 1.3233 -1.0841
O 4.2898 1.8748 -1.9098
C 3.5652 1.8914 0.3331
C 4.8529 1.5536 1.0534
O 2.5025 1.3272 1.1126
C 1.2787 1.7292 0.7519
N 0.9905 2.6591 -0.1295
C -0.3840 2.6311 -0.1845
C -0.9057 1.6888 0.6524
N 0.2053 1.1210 1.2842
C -2.3386 1.4210 0.8395
O -2.7656 0.1988 0.1417
C -2.2328 -0.9366 0.5905
O -1.5802 -1.0224 1.6097
C -2.4937 -2.0764 -0.3625
C -2.6014 -3.4513 0.2911
C -1.3082 -4.0034 0.8885
C -0.1657 -4.0748 -0.1183
C 0.1754 -2.7060 -0.6843
S -1.1922 -2.0014 -1.6352
C -3.1046 2.5630 0.1809
C -2.4944 2.9660 -1.1602
N -1.1489 3.4950 -0.9506
H 3.1366 -0.3221 -2.3422
H 1.7640 0.2717 -1.3809
H 3.0140 -0.6820 -0.5936
H 3.4229 2.9674 0.2504
H 5.6929 1.9572 0.4936
H 4.8438 1.9847 2.0516
H 4.9710 0.4739 1.1412
H 0.1910 0.3012 1.8642
H -2.6206 1.2989 1.8843
H -3.4066 -1.8468 -0.9102
H -3.3680 -3.4032 1.0678
H -2.9616 -4.1374 -0.4783
H -1.5113 -5.0026 1.2762
H -1.0060 -3.3838 1.7319
H -0.4282 -4.7436 -0.9411
H 0.7210 -4.4865 0.3690
H 1.0034 -2.7569 -1.3911
H 0.4531 -2.0139 0.1129
H -4.1417 2.2632 0.0390
H -3.0820 3.4214 0.8537
H -2.4838 2.0900 -1.8196
H -3.1043 3.7403 -1.6208
H -0.6780 3.7781 -1.7961